Calculated geometry of CC(C)[C@@H]1C(=O)NC(=O)[C@H]1C(=O)O, C8H11NO4 (isolated molecules, Å, at the energy minimum):

Rotational constants (GHz): 0.997, 0.760, 0.531

24
CC(C)[C@@H]1C(=O)NC(=O)[C@H]1C(=O)O
C 0.7472 -1.6568 1.2442
H 0.6699 1.0340 0.7335
O 2.0147 2.1916 -1.3954
C -0.4323 -0.3265 -0.5733
H -1.7270 -1.4809 2.4236
H 1.4555 -2.0588 0.5192
C 1.3280 1.2009 -1.2570
C -0.7653 2.2110 -0.2583
H 2.1101 -0.0923 -2.7051
C -0.5888 -1.3022 0.6007
O 0.3882 -1.9950 -2.1666
N 1.4254 0.0456 -1.9783
H -1.1814 0.1594 2.0912
O -1.9493 2.0723 -0.1414
H -1.0058 -2.2139 0.1682
C -1.5666 -0.7521 1.6300
C 0.2009 1.0277 -0.2546
H 1.2033 -0.7918 1.7301
O -0.1908 3.4122 -0.3474
H 0.5991 -2.4124 2.0141
H 0.7492 3.3063 -0.5856
C 0.4590 -0.9112 -1.6550
H -2.5264 -0.5081 1.1785
H -1.4168 -0.1590 -1.0154